## Conformers (computed, gas phase, atoms numbered as in the SMILES, hydrogens last, machine-learned potential, ±0.4 kJ/mol)

### CNC[P@@](C)c1oc(Br)nc1C(=O)N[C@@H]1C[C@H]1[C@@H](O)OC

conformer	shape	energy above the lowest (kJ/mol)
1	C1-N2-C3-P4 -174°; N2-C3-P4-C5 -44°; C3-P4-C6-O7 27°; N10-C11-C12-O13 174°; C11-C12-N14-C15 177°; hydrogen bond O19-H···O13 2.01 Å	0.0
2	C1-N2-C3-P4 -175°; N2-C3-P4-C5 79°; C3-P4-C6-O7 129°; N10-C11-C12-O13 179°; C11-C12-N14-C15 177°	2.8
3	C1-N2-C3-P4 175°; N2-C3-P4-C5 -58°; C3-P4-C6-O7 -120°; N10-C11-C12-O13 176°; C11-C12-N14-C15 178°; hydrogen bond O19-H···O13 2.01 Å	6.0
4	C1-N2-C3-P4 -171°; N2-C3-P4-C5 -178°; C3-P4-C6-O7 13°; N10-C11-C12-O13 -176°; C11-C12-N14-C15 -178°	10.3
5	C1-N2-C3-P4 -169°; N2-C3-P4-C5 -53°; C3-P4-C6-O7 -156°; N10-C11-C12-O13 -137°; C11-C12-N14-C15 12°	13.8

### CNC[P@@](C)c1oc(Br)nc1C(=O)N[C@@H]1C[C@H]1[C@H](O)OC

conformer	shape	energy above the lowest (kJ/mol)
1	C1-N2-C3-P4 -177°; N2-C3-P4-C5 82°; C3-P4-C6-O7 -113°; N10-C11-C12-O13 177°; C11-C12-N14-C15 176°; hydrogen bond O19-H···O13 2.03 Å	0.0
2	C1-N2-C3-P4 176°; N2-C3-P4-C5 -59°; C3-P4-C6-O7 -124°; N10-C11-C12-O13 178°; C11-C12-N14-C15 178°	27.4
3	C1-N2-C3-P4 178°; N2-C3-P4-C5 -173°; C3-P4-C6-O7 128°; N10-C11-C12-O13 176°; C11-C12-N14-C15 180°	28.9
4	C1-N2-C3-P4 -171°; N2-C3-P4-C5 -159°; C3-P4-C6-O7 131°; N10-C11-C12-O13 -177°; C11-C12-N14-C15 -177°	30.3
5	C1-N2-C3-P4 176°; N2-C3-P4-C5 -60°; C3-P4-C6-O7 -125°; N10-C11-C12-O13 179°; C11-C12-N14-C15 -177°	37.9

### CNC[P@@](CC(F)(F)F)[C@@H]1[C@@H](CO)CCC[C@@H]2CCN[C@@H](O)[C@@H]21

conformer	shape	energy above the lowest (kJ/mol)
1	C1-N2-C3-P4 -78°; N2-C3-P4-C5 168°; C3-P4-C5-C6 -177°; P4-C5-C6-F7 -66°; C3-P4-C10-C11 159°; C16 on C17 axial; O22 on C21 equatorial; C10 on C23 equatorial; hydrogen bond O13-H···O22 2.24 Å; hydrogen bond O22-H···N2 1.79 Å	0.0
2	C1-N2-C3-P4 -64°; N2-C3-P4-C5 180°; C3-P4-C5-C6 -164°; P4-C5-C6-F7 180°; C3-P4-C10-C11 95°; C16 on C17 axial; O22 on C21 equatorial; C10 on C23 equatorial; hydrogen bond N2-H···O22 2.15 Å	17.4
3	C1-N2-C3-P4 73°; N2-C3-P4-C5 -78°; C3-P4-C5-C6 -113°; P4-C5-C6-F7 60°; C3-P4-C10-C11 177°; C16 on C17 axial; O22 on C21 equatorial; C10 on C23 equatorial	19.4
4	C1-N2-C3-P4 -169°; N2-C3-P4-C5 -53°; C3-P4-C5-C6 -171°; P4-C5-C6-F7 -70°; C3-P4-C10-C11 164°; C16 on C17 axial; O22 on C21 equatorial; C10 on C23 equatorial	21.0
5	C1-N2-C3-P4 160°; N2-C3-P4-C5 51°; C3-P4-C5-C6 62°; P4-C5-C6-F7 73°; C3-P4-C10-C11 173°; C16 on C17 axial; O22 on C21 equatorial; C10 on C23 equatorial	21.5

### CNC[P@@](CC(F)(F)F)[C@@H]1[C@@H](CO)CCC[C@H]2CCN[C@@H](O)[C@H]21

conformer	shape	energy above the lowest (kJ/mol)
1	C1-N2-C3-P4 -163°; N2-C3-P4-C5 -47°; C3-P4-C5-C6 -65°; P4-C5-C6-F7 -173°; C3-P4-C10-C11 -118°; C16 on C17 equatorial; O22 on C21 equatorial; C10 on C23 axial; hydrogen bond O13-H···N2 1.88 Å	0.0
2	C1-N2-C3-P4 -72°; N2-C3-P4-C5 -175°; C3-P4-C5-C6 -91°; P4-C5-C6-F7 180°; C3-P4-C10-C11 -51°; C16 on C17 equatorial; O22 on C21 equatorial; C10 on C23 axial	19.4
3	C1-N2-C3-P4 170°; N2-C3-P4-C5 -55°; C3-P4-C5-C6 -95°; P4-C5-C6-F7 -65°; C3-P4-C10-C11 -84°; C16 on C17 equatorial; O22 on C21 equatorial; C10 on C23 axial	22.9
4	C1-N2-C3-P4 -170°; N2-C3-P4-C5 -34°; C3-P4-C5-C6 -76°; P4-C5-C6-F7 63°; C3-P4-C10-C11 85°; C16 on C17 equatorial; O22 on C21 equatorial; C10 on C23 axial; hydrogen bond O22-H···N2 1.75 Å	25.7
5	C1-N2-C3-P4 -173°; N2-C3-P4-C5 88°; C3-P4-C5-C6 -162°; P4-C5-C6-F7 178°; C3-P4-C10-C11 -60°; C16 on C17 equatorial; O22 on C21 equatorial; C10 on C23 axial	31.8

### CNC[P@@](CC(F)(F)F)[C@@H]1[C@H](CO)CCC[C@@H]2CCN[C@@H](O)[C@H]21

conformer	shape	energy above the lowest (kJ/mol)
1	C1-N2-C3-P4 -177°; N2-C3-P4-C5 -44°; C3-P4-C5-C6 -136°; P4-C5-C6-F7 -59°; C3-P4-C10-C11 -168°; C16 on C17 equatorial; O22 on C21 axial; C10 on C23 equatorial	0.0
2	C1-N2-C3-P4 -172°; N2-C3-P4-C5 84°; C3-P4-C5-C6 -161°; P4-C5-C6-F7 -56°; C3-P4-C10-C11 96°; C16 on C17 equatorial; O22 on C21 axial; C10 on C23 equatorial	9.7
3	C1-N2-C3-P4 158°; N2-C3-P4-C5 -36°; C3-P4-C5-C6 -83°; P4-C5-C6-F7 56°; C3-P4-C10-C11 97°; C16 on C17 equatorial; O22 on C21 axial; C10 on C23 equatorial	12.3
4	C1-N2-C3-P4 -176°; N2-C3-P4-C5 153°; C3-P4-C5-C6 59°; P4-C5-C6-F7 -43°; C3-P4-C10-C11 111°; C16 on C17 equatorial; O22 on C21 axial; C10 on C23 equatorial	15.1
5	C1-N2-C3-P4 83°; N2-C3-P4-C5 92°; C3-P4-C5-C6 -66°; P4-C5-C6-F7 -166°; C3-P4-C10-C11 96°; C16 on C17 equatorial; O22 on C21 axial; C10 on C23 equatorial	17.3

### CNCS(=O)(=O)C(C)(C)[C@@H]1CC[C@@H](C(F)(F)NC(=O)CC(F)F)C1

conformer	shape	energy above the lowest (kJ/mol)
1	C1-N2-C3-S4 174°; N2-C3-S4-O5 -178°; C3-S4-C7-C8 42°; S4-C7-C10-C11 178°; C12-C13-C14-F15 66°	0.0
2	C1-N2-C3-S4 -169°; N2-C3-S4-O5 34°; C3-S4-C7-C8 -71°; S4-C7-C10-C11 179°; C12-C13-C14-F15 -177°	1.3
3	C1-N2-C3-S4 77°; N2-C3-S4-O5 -4°; C3-S4-C7-C8 61°; S4-C7-C10-C11 -74°; C12-C13-C14-F15 65°	7.2
4	C1-N2-C3-S4 -74°; N2-C3-S4-O5 -62°; C3-S4-C7-C8 176°; S4-C7-C10-C11 -87°; C12-C13-C14-F15 57°	8.2
5	C1-N2-C3-S4 67°; N2-C3-S4-O5 -84°; C3-S4-C7-C8 169°; S4-C7-C10-C11 171°; C12-C13-C14-F15 178°	10.8